## Tautomeric equilibria, calculated (isolated molecules, 298.15 K, ±0.5 kcal/mol)

| tautomer A | tautomer B | ΔH (A to B) (kcal/mol) | ΔG (A to B) (kcal/mol) | B at equilibrium (%) |
| --- | --- | --- | --- | --- |
| OC1=CC=CC(C2CO2)C1 | O=C1C=CCC(C2CO2)C1 | -10.5 | -10.6 | >99 |
| O=C1CC=CC(C2CO2)C1 | O=C1C=CCC(C2CO2)C1 | -3.4 | -3.1 | >99 |
| OC1=CC(C2CO2)C=CC1 | O=C1C=CCC(C2CO2)C1 | -11.0 | -10.9 | >99 |
| OC1=CC(C2CO2)CC=C1 | O=C1C=CCC(C2CO2)C1 | -11.7 | -11.9 | >99 |
| CN(C)CCC(O)CC(=N)O | CN(C)CCC(O)CC(N)=O | -13.4 | -13.6 | >99 |
| CN(C)CCC(O)C=C(N)O | CN(C)CCC(O)CC(N)=O | -25.9 | -25.9 | >99 |
| COC(O)=COc1cccc(C2CC2)c1 | COC(=O)COc1cccc(C2CC2)c1 | -25.5 | -25.4 | >99 |